Geometry (calculated, isolated molecules, Å, at the energy minimum):

23
C7H13NOS
H 1.7291 -0.6826 -0.2941
H 2.2144 -2.2223 -0.3158
H 0.0754 -1.2899 -2.0637
H -0.1431 2.5178 -0.7228
H 1.6158 3.4649 2.3758
H 0.2332 4.0002 1.3808
H -1.3427 0.5990 -1.5581
C -1.2501 -0.6339 0.2559
C -0.9890 0.5833 -0.5329
C -0.3232 1.6566 -0.0930
H -2.7299 -2.3038 0.2417
C -2.0312 -1.7601 -0.3750
H -0.2926 -2.5524 0.7127
S 0.4201 1.6278 1.5229
H 0.5023 -2.9398 -1.6876
O 1.5951 0.7172 1.4569
C -0.5663 -1.9333 -0.1324
C 1.0638 3.3001 1.4547
C 0.4355 -1.9377 -1.2614
H 1.7287 3.3816 0.5969
H -2.3488 -1.6059 -1.3978
H -1.3721 -0.4776 1.3193
N 1.7756 -1.5091 -0.8831

Structure: C[S@](=O)/C=C\[C@H]1C[C@H]1CN

18
C6H9FOS
H 0.1388 -1.1333 -1.8079
H 0.7853 0.4994 -3.6338
H 0.5497 1.2838 0.1068
C -0.9178 -0.1566 0.4667
S -1.4912 0.6639 1.9236
C 2.0228 0.0053 -1.8670
H 2.5700 -0.7977 -2.3359
O -2.9641 0.7844 1.8156
C -1.1883 -0.7018 3.0522
H -1.7502 -1.5686 2.7092
H 0.9211 1.8182 -2.3723
C 0.5822 -0.1964 -1.5018
H -0.1209 -0.9107 3.0880
H -1.5481 -0.3869 4.0286
C 0.0762 0.3745 -0.2473
H -1.4655 -1.0457 0.1720
C 0.9992 0.7684 -2.6116
F 2.8007 0.6998 -0.9852

Structure: C[S@](=O)/C=C/[C@H]1C[C@H]1F

18
C6H9FOS
S 1.9332 -1.7525 -0.0446
O 1.3027 -2.1931 -1.3102
C 3.2745 -0.6415 -0.4940
C 0.8824 -0.5060 0.6547
C -0.3082 -0.2844 0.1005
H -2.4222 2.4492 -0.1334
H 4.0470 -1.2484 -0.9590
H -3.0643 -0.5727 0.0272
F -3.5708 0.7610 1.4758
H 2.8853 0.0930 -1.1954
C -2.7553 0.3700 0.4534
C -1.2979 0.6760 0.6012
H -2.0366 1.2306 -1.4460
H -0.5523 -0.8547 -0.7920
H -1.0440 1.2237 1.4977
H 1.2388 -0.0201 1.5550
H 3.6623 -0.1625 0.4036
C -2.1747 1.4325 -0.3947

Structure: C[S@](=O)/C=C/[C@H]1C[C@@H]1F

18
C6H9FOS
H -1.2814 3.4209 2.2303
F 0.6802 -3.4312 -1.8633
O -2.3733 0.7421 1.8068
C -0.3186 -0.6256 0.3180
C 0.3730 -2.1186 -1.6524
C 0.6533 -1.5520 -0.2955
H 1.4045 -0.1832 -1.9176
H 2.4927 -1.5971 -1.5252
C -0.4384 0.6684 0.0287
H 1.1087 -2.2641 0.3792
H 0.1756 1.2007 -0.6876
C 1.5029 -1.1696 -1.4910
H -0.0309 3.2794 0.9659
S -1.7369 1.6096 0.7908
C -0.6467 2.7326 1.6782
H -0.0346 2.1427 2.3569
H -1.0061 -1.0347 1.0519
H -0.5241 -1.8204 -2.1742

Structure: C[S@](=O)/C=C/[C@@H]1C[C@H]1F